## Molecules in contact (calculated, gas phase, best geometry found, against the relaxed molecules far apart, ±0.4 kJ/mol)

pair: binding energy (kJ/mol)
FC1CC1 with c1ccncc1: 15
[SH-] with CC=O: 51
Cl/C=C/CCl with O: 22
O=CCCCO with N#Cc1ccccc1: 35
NC(N)=O with CP: 18
CP(C)C=C=O with NC=O: 28
CC(=S)[N+](=O)[O-] with S: 17
O=[N+]([O-])C1=CC1 with O: 27